# Proton affinities, calculated (isolated molecules, 298.15 K, from a machine-learned potential, ±2 kJ/mol)

## Nc1nccc(C(=O)O)n1

ion formed: atom; proton affinity (kJ/mol)
- Nc1nccc(C(=O)O)[nH+]1: N; 908
- Nc1nc(C(=O)O)cc[nH+]1: N; 888
- Nc1nccc(C(O)=[OH+])n1: O; 835
- [NH3+]c1nccc(C(=O)O)n1: N; 826

## CCCC(=O)c1cccc([N+](=O)[O-])c1

- CCCC(=[OH+])c1cccc([N+](=O)[O-])c1: O; 833

## CN(C)C1C=CNC=C1

- C[NH+](C)C1C=CNC=C1: N; 1006
- CN(C)C1C=C[NH2+]C=C1: N; 870